Bond strengths, calculated (gas phase, 298.15 K, some bonds left out, from a machine-learned potential, ±0.6 kcal/mol)

**COC(=O)CC(=O)C=C(O)c1ccc(F)cc1**

bond: radicals formed, bond dissociation enthalpy (kcal/mol)
C-F: COC(=O)CC(=O)C=C(O)c1cc[c]cc1 + [F] (fluorine atom), 126.8
C-H: COC(=O)CC(=O)[C]=C(O)c1ccc(F)cc1 + [H] (hydrogen atom), 116.1
C-H: COC(=O)CC(=O)C=C(O)c1c[c]c(F)cc1 + [H] (hydrogen atom), 115.5
C-O: COC(=O)CC(=O)C=[C]c1ccc(F)cc1 + [OH] (hydroxyl radical), 114.6
C-H: COC(=O)CC(=O)C=C(O)c1[c]cc(F)cc1 + [H] (hydrogen atom), 112.7
C-C: COC(=O)C[C]=O + [CH]=C(O)c1ccc(F)cc1, 111.4
C-O: C[O] (methoxy radical) + O=[C]CC(=O)C=C(O)c1ccc(F)cc1, 100.7
C-H: [CH2]OC(=O)CC(=O)C=C(O)c1ccc(F)cc1 + [H] (hydrogen atom), 99.8
O-H: COC(=O)CC(=O)C=C([O])c1ccc(F)cc1 + [H] (hydrogen atom), 93.9
C-H: COC(=O)[CH]C(=O)C=C(O)c1ccc(F)cc1 + [H] (hydrogen atom), 91.7
C-O: [CH3] (methyl radical) + [O]C(=O)CC(=O)C=C(O)c1ccc(F)cc1, 88.7
C-C: CO[C]=O + [CH2]C(=O)C=C(O)c1ccc(F)cc1, 85.9
C-C: [CH2]C(=O)OC + O=[C]C=C(O)c1ccc(F)cc1, 83.5

**COC(=O)CC(=O)C=CO**

C-O: [CH]=CC(=O)CC(=O)OC + [OH] (hydroxyl radical), 119.3
C-H: COC(=O)CC(=O)[C]=CO + [H] (hydrogen atom), 116.7
C-C: COC(=O)C[C]=O + [CH]=CO, 108.1
C-O: C[O] (methoxy radical) + O=[C]CC(=O)C=CO, 100.5
O-H: COC(=O)CC(=O)C=C[O] + [H] (hydrogen atom), 93.7
C-H: COC(=O)[CH]C(=O)C=CO + [H] (hydrogen atom), 92.1
C-O: [CH3] (methyl radical) + [O]C(=O)CC(=O)C=CO, 88.7
C-C: CO[C]=O + [CH2]C(=O)C=CO, 85.5
C-C: [CH2]C(=O)OC + O=[C]C=CO, 82.3

**COC(O)=CC(C)=O**

C-O: CO[C]=CC(C)=O + [OH] (hydroxyl radical), 126.1
C-H: COC(O)=[C]C(C)=O + [H] (hydrogen atom), 117.2
C-C: [CH]=C(O)OC + C[C]=O (acetyl radical), 114.5
C-H: [CH2]OC(O)=CC(C)=O + [H] (hydrogen atom), 100.1
C-C: COC(O)=C[C]=O + [CH3] (methyl radical), 89.5
O-H: COC([O])=CC(C)=O + [H] (hydrogen atom), 85.2
C-O: [CH3] (methyl radical) + CC(=O)C=C([O])O, 62.2

**COc1ccc(CC(=O)C=C(O)CN)cc1**

C-O: COc1ccc(CC(=O)C=[C]CN)cc1 + [OH] (hydroxyl radical), 119.7
C-H: COc1ccc(CC(=O)[C]=C(O)CN)cc1 + [H] (hydrogen atom), 115.6
C-H: COc1[c]cc(CC(=O)C=C(O)CN)cc1 + [H] (hydrogen atom), 112.7
C-H: COc1c[c]c(CC(=O)C=C(O)CN)cc1 + [H] (hydrogen atom), 112.6
C-C: COc1ccc(C[C]=O)cc1 + [CH]=C(O)CN, 109.2
C-O: C[O] (methoxy radical) + NCC(O)=CC(=O)Cc1cc[c]cc1, 102.0
N-H: COc1ccc(CC(=O)C=C(O)C[NH])cc1 + [H] (hydrogen atom), 100.4
C-H: [CH2]Oc1ccc(CC(=O)C=C(O)CN)cc1 + [H] (hydrogen atom), 97.8
C-C: COc1cc[c]cc1 + [CH2]C(=O)C=C(O)CN, 97.7
O-H: COc1ccc(CC(=O)C=C([O])CN)cc1 + [H] (hydrogen atom), 94.6
C-H: COc1ccc([CH]C(=O)C=C(O)CN)cc1 + [H] (hydrogen atom), 81.4
C-H: COc1ccc(CC(=O)C=C(O)[CH]N)cc1 + [H] (hydrogen atom), 78.9
C-C: [CH2]c1ccc(OC)cc1 + NCC(O)=C[C]=O, 75.8
C-N: [CH2]C(O)=CC(=O)Cc1ccc(OC)cc1 + [NH2] (amino radical), 74.1
C-O: [CH3] (methyl radical) + NCC(O)=CC(=O)Cc1ccc([O])cc1, 64.7

**COc1ccc(CC(=O)C=C(O)P(C)C)cc1**

C-H: COc1ccc(CC(=O)[C]=C(O)P(C)C)cc1 + [H] (hydrogen atom), 114.2
C-H: COc1[c]cc(CC(=O)C=C(O)P(C)C)cc1 + [H] (hydrogen atom), 113.0
C-H: COc1c[c]c(CC(=O)C=C(O)P(C)C)cc1 + [H] (hydrogen atom), 112.5
C-O: COc1ccc(CC(=O)C=[C]P(C)C)cc1 + [OH] (hydroxyl radical), 111.8
C-C: COc1ccc(C[C]=O)cc1 + [CH]=C(O)P(C)C, 107.0
C-O: C[O] (methoxy radical) + CP(C)C(O)=CC(=O)Cc1cc[c]cc1, 101.9
C-H: [CH2]P(C)C(O)=CC(=O)Cc1ccc(OC)cc1 + [H] (hydrogen atom), 98.4
C-H: [CH2]Oc1ccc(CC(=O)C=C(O)P(C)C)cc1 + [H] (hydrogen atom), 98.0
C-C: COc1cc[c]cc1 + [CH2]C(=O)C=C(O)P(C)C, 97.9
O-H: COc1ccc(CC(=O)C=C([O])P(C)C)cc1 + [H] (hydrogen atom), 94.7
C-H: COc1ccc([CH]C(=O)C=C(O)P(C)C)cc1 + [H] (hydrogen atom), 81.2
C-C: [CH2]c1ccc(OC)cc1 + CP(C)C(O)=C[C]=O, 76.0
C-P: COc1ccc(CC(=O)C=C(O)[P]C)cc1 + [CH3] (methyl radical), 70.4
C-O: [CH3] (methyl radical) + CP(C)C(O)=CC(=O)Cc1ccc([O])cc1, 64.3

**COc1ccc(CC(=O)C=C(O)S)cc1**

C-H: COc1ccc(CC(=O)[C]=C(O)S)cc1 + [H] (hydrogen atom), 117.3
C-O: COc1ccc(CC(=O)C=[C]S)cc1 + [OH] (hydroxyl radical), 114.5
C-H: COc1[c]cc(CC(=O)C=C(O)S)cc1 + [H] (hydrogen atom), 112.8
C-H: COc1c[c]c(CC(=O)C=C(O)S)cc1 + [H] (hydrogen atom), 112.6
C-C: COc1ccc(C[C]=O)cc1 + [CH]=C(O)S, 111.5
C-O: C[O] (methoxy radical) + O=C(C=C(O)S)Cc1cc[c]cc1, 102.1
C-H: [CH2]Oc1ccc(CC(=O)C=C(O)S)cc1 + [H] (hydrogen atom), 97.8
C-C: COc1cc[c]cc1 + [CH2]C(=O)C=C(O)S, 97.4
O-H: COc1ccc(CC(=O)C=C([O])S)cc1 + [H] (hydrogen atom), 90.2
S-H: COc1ccc(CC(=O)C=C(O)[S])cc1 + [H] (hydrogen atom), 84.3
C-H: COc1ccc([CH]C(=O)C=C(O)S)cc1 + [H] (hydrogen atom), 81.1
C-C: [CH2]c1ccc(OC)cc1 + O=[C]C=C(O)S, 76.7
C-O: [CH3] (methyl radical) + [O]c1ccc(CC(=O)C=C(O)S)cc1, 64.6